# Computed vibrations (isolated molecules, harmonic)

## NCCC(=O)OCS, C4H9NO2S

Harmonic vibrations (cm^-1): 40, 74, 101, 158, 210, 291, 304, 326, 350, 414, 506, 603, 665, 728, 801, 859, 874, 911, 949, 1013, 1078, 1084, 1126, 1171, 1233, 1240, 1304, 1354, 1362, 1411, 1436, 1454, 1470, 1510, 1659, 1784, 2716, 3010, 3058, 3092, 3109, 3110, 3181, 3511, 3597
Zero-point energy: 86.1 kcal/mol
Entropy at 298.15 K (vibrations below 60 cm^-1 counted as 60): 400.3 J/(mol K)
Rotational constants (GHz): 4.691, 0.752, 0.726

## NCCC(=O)OC[N+](=O)[O-], C4H8N2O4

Harmonic vibrations (cm^-1): 38, 43, 69, 96, 151, 211, 293, 320, 333, 359, 446, 547, 570, 594, 672, 731, 833, 872, 908, 918, 952, 1076, 1108, 1121, 1130, 1184, 1217, 1241, 1305, 1357, 1381, 1402, 1418, 1438, 1452, 1476, 1511, 1641, 1662, 1823, 3014, 3059, 3096, 3111, 3124, 3205, 3514, 3599
Zero-point energy: 88.1 kcal/mol
Entropy at 298.15 K (vibrations below 60 cm^-1 counted as 60): 424.1 J/(mol K)
Rotational constants (GHz): 3.735, 0.630, 0.624

## NCCOC(=O)CBr, C4H8BrNO2

Harmonic vibrations (cm^-1): 43, 46, 77, 141, 175, 262, 279, 343, 422, 496, 582, 680, 781, 802, 867, 898, 906, 932, 1024, 1076, 1141, 1146, 1228, 1241, 1301, 1324, 1390, 1397, 1418, 1470, 1492, 1494, 1670, 1798, 3055, 3075, 3107, 3125, 3140, 3209, 3499, 3585
Zero-point energy: 80.3 kcal/mol
Entropy at 298.15 K (vibrations below 60 cm^-1 counted as 60): 409.3 J/(mol K)
Rotational constants (GHz): 2.081, 0.823, 0.655